Calculated positions (Å), displacements from the relaxed shape (Å), forces (meV/Å, ±9) and work on the way back, half of force times distance (meV), distorted molecules. Atoms in the order of the SMILES, hydrogens last

N#Cc1ccc(C=C=CCCO)cc1

atom x y z dx dy dz Fx Fy Fz work
N1 -1.339 2.449 5.194 0.000 0.000 0.000 -24 32 116 0
C2 -0.871 1.837 4.330 0.000 0.000 0.000 -102 145 -139 0
C3 -0.294 1.078 3.259 0.000 0.000 0.000 -869 1158 921 0
C4 -0.545 1.439 1.932 0.000 0.000 0.000 -105 152 44 0
C5 0.007 0.703 0.898 0.000 0.000 0.000 -474 656 -1397 0
C6 0.819 -0.405 1.171 0.000 0.000 0.000 -2029 2885 -6208 0
C7 1.409 -1.210 0.091 0.000 0.000 0.000 163 -241 472 0
C8 1.277 -0.924 -1.185 0.000 0.000 0.000 -76 119 116 0
C9 1.083 -0.607 -2.437 0.000 0.000 0.000 -29 -33 28 0
C10 -0.121 -1.041 -3.226 0.000 0.000 0.000 -3 -8 29 0
C11 -1.095 0.111 -3.441 0.000 0.000 0.000 -1 46 17 0
O12 -1.608 0.629 -2.225 0.000 0.000 0.000 18 -13 -27 0
C13 0.874 -0.499 2.435 -0.188 0.257 -0.065 8797 -12038 2503 2455
C14 0.512 -0.025 3.542 0.000 0.000 0.000 -3471 4655 4563 0
H15 -1.172 2.293 1.720 0.000 0.000 0.000 20 -31 13 0
H16 -0.200 0.973 -0.130 0.000 0.000 0.000 -115 160 -23 0
H17 1.979 -2.085 0.383 0.000 0.000 0.000 0 -3 84 0
H18 1.794 0.049 -2.928 0.000 0.000 0.000 24 12 -5 0
H19 0.187 -1.419 -4.202 0.000 0.000 0.000 14 -13 -18 0
H20 -0.630 -1.855 -2.705 0.000 0.000 0.000 5 6 -6 0
H21 -1.907 -0.212 -4.097 0.000 0.000 0.000 -6 -14 -12 0
H22 -0.589 0.945 -3.925 0.000 0.000 0.000 -7 -7 9 0
H23 -2.140 -0.052 -1.809 0.000 0.000 0.000 -7 -2 6 0
H24 1.686 -1.613 2.719 0.000 0.000 0.000 -1985 2722 -730 0
H25 0.700 -0.302 4.569 0.000 0.000 0.000 265 -345 -356 0

Sum of the work: 2455 meV. Energy above the relaxed shape: 2871 meV

OCC#Cc1ccc(F)cc1

atom x y z dx dy dz Fx Fy Fz work
O1 0.675 4.355 -0.200 -0.051 0.053 -0.085 -3199 -3014 1488 62
C2 0.781 3.368 1.224 -0.006 -0.071 0.215 -7829 -4848 -12418 1139
C3 0.461 1.979 0.676 -0.046 -0.063 0.005 2687 11105 3335 403
C4 0.188 0.888 0.543 -0.060 -0.014 0.178 -2524 -10793 -3389 150
C5 -0.168 -0.483 0.031 -0.127 -0.032 0.028 6597 5049 -3768 552
C6 -1.028 -1.126 0.669 -0.141 0.106 -0.128 -3559 -7283 5161 465
C7 -1.056 -2.636 0.283 0.110 -0.089 -0.169 -12869 7856 18863 2651
C8 -0.443 -3.047 -0.592 0.150 0.018 0.104 5325 -9901 -14845 462
F9 -0.822 -4.317 -1.154 0.037 0.018 -0.119 737 209 1259 59
C10 0.189 -2.375 -1.580 -0.057 -0.054 -0.074 3159 5742 2637 343
C11 0.598 -1.086 -1.143 0.077 -0.078 0.007 -5360 -3620 3144 54
H12 -0.283 4.002 -0.545 -0.189 -0.120 0.032 3506 1361 1128 395
H13 1.635 3.446 1.395 -0.162 -0.085 -0.009 13022 1590 3326 1137
H14 0.079 3.740 1.704 -0.017 -0.024 -0.087 -5822 3200 5047 208
H15 -1.329 -0.836 1.747 -0.006 -0.033 0.060 -144 -431 -2304 62
H16 -1.820 -3.253 1.049 -0.005 -0.087 -0.003 2316 1354 -2624 61
H17 0.617 -2.865 -2.353 -0.055 -0.097 0.039 971 -1217 -2538 17
H18 0.977 -0.415 -1.724 -0.199 -0.008 0.040 2986 3642 -3501 382

Sum of the work: 8603 meV. Energy above the relaxed shape: 8358 meV

O=C(O)[C@@H]1N[C@H]1[C@H]1CO1

atom x y z dx dy dz Fx Fy Fz work
O1 -3.016 0.492 -1.572 0.000 0.000 0.000 23 -71 131 0
C2 -2.347 0.671 -0.593 0.000 0.000 0.000 342 435 -511 0
O3 -2.572 1.669 0.271 0.000 0.000 0.000 55 -225 82 0
C4 -1.164 -0.179 -0.243 0.000 0.000 0.000 -3636 -2841 -544 0
N5 -0.523 0.161 1.037 0.000 0.000 0.000 -20 -2088 2978 0
C6 0.158 0.127 -0.135 -0.025 -0.316 0.072 2385 12693 -3977 2178
C7 1.361 -0.400 -0.564 0.000 0.000 0.000 1878 -2504 -340 0
C8 2.399 -0.689 0.423 0.000 0.000 0.000 -296 -4 185 0
O9 1.406 -1.669 0.081 0.000 0.000 0.000 1320 -1660 270 0
H10 -1.953 1.534 1.011 0.000 0.000 0.000 -9 125 -65 0
H11 -1.225 -1.216 -0.539 0.000 0.000 0.000 -911 -386 422 0
H12 -0.148 -0.688 1.450 0.000 0.000 0.000 -908 -429 1041 0
H13 0.271 1.495 -0.449 0.000 0.000 0.000 12 -3340 349 0
H14 1.624 -0.418 -1.615 0.000 0.000 0.000 -226 233 29 0
H15 3.400 -0.927 0.094 0.000 0.000 0.000 -39 55 -71 0
H16 2.302 -0.277 1.419 0.000 0.000 0.000 32 8 20 0

Sum of the work: 2178 meV. Energy above the relaxed shape: 2572 meV

C/C=C\[C@@H](O)Cc1ccccc1

atom x y z dx dy dz Fx Fy Fz work
C1 1.217 -0.692 -1.837 0.000 0.000 0.000 -724 64 -821 0
C2 0.117 0.237 -2.370 -0.040 -0.022 -0.073 2560 2288 5497 277
C3 -0.242 1.377 -1.683 0.000 0.000 0.000 -59 -1464 -1516 0
C4 0.296 1.939 -0.402 0.000 0.000 0.000 109 -191 -81 0
O5 0.343 3.363 -0.461 0.000 0.000 0.000 -26 -23 -6 0
C6 -0.595 1.595 0.793 0.000 0.000 0.000 -5 -30 -24 0
C7 -0.531 0.130 1.121 0.000 0.000 0.000 13 32 11 0
C8 0.536 -0.377 1.863 0.000 0.000 0.000 12 6 -5 0
C9 0.648 -1.739 2.116 0.000 0.000 0.000 -7 -16 -2 0
C10 -0.315 -2.618 1.630 0.000 0.000 0.000 -7 9 -9 0
C11 -1.387 -2.124 0.895 0.000 0.000 0.000 34 13 18 0
C12 -1.491 -0.760 0.643 0.000 0.000 0.000 -47 -25 -20 0
H13 1.814 -0.290 -1.023 0.000 0.000 0.000 -179 201 -72 0
H14 0.759 -1.615 -1.477 0.000 0.000 0.000 42 -23 12 0
H15 1.881 -0.956 -2.660 0.000 0.000 0.000 94 -91 41 0
H16 -0.359 -0.017 -3.210 0.000 0.000 0.000 -1762 -906 -3093 0
H17 -1.058 1.950 -2.110 0.000 0.000 0.000 -55 148 80 0
H18 1.297 1.547 -0.202 0.000 0.000 0.000 1 4 2 0
H19 0.825 3.608 -1.253 0.000 0.000 0.000 3 1 -18 0
H20 -0.250 2.191 1.639 0.000 0.000 0.000 7 5 -2 0
H21 -1.617 1.899 0.566 0.000 0.000 0.000 -2 2 1 0
H22 1.287 0.305 2.245 0.000 0.000 0.000 -8 -4 1 0
H23 1.482 -2.113 2.693 0.000 0.000 0.000 -6 3 -1 0
H24 -0.232 -3.678 1.826 0.000 0.000 0.000 -2 6 -1 0
H25 -2.143 -2.799 0.519 0.000 0.000 0.000 -7 -8 -2 0
H26 -2.325 -0.381 0.065 0.000 0.000 0.000 20 -1 8 0

Sum of the work: 277 meV. Energy above the relaxed shape: 264 meV